Computed reaction enthalpies from bond strengths (isolated molecules, 298.15 K, bond dissociation enthalpies in kJ/mol, ±2 kJ/mol)

CSc1cc(CN)[nH]n1 + hydrogen, [H][H] → methylamine, CN + CSc1cc[nH]n1
Broken: C-C in CSc1cc(CN)[nH]n1 436.5, H-H in hydrogen, [H][H] 435.4
Formed: C-H in methylamine, CN 387.8, C-H in CSc1cc[nH]n1 499.2
ΔH = 871.9 - 887.0 = -15.1 kJ/mol